Proton affinities of CC(=O)OC(C[SiH3])=NO, calculated (isolated molecules, 298.15 K, ±2 kJ/mol):

| ion formed | atom | proton affinity (kJ/mol) |
| --- | --- | --- |
| CC(=O)OC(C[SiH3])=[NH+]O | N | 897 |
| CC(=[OH+])OC(C[SiH3])=NO | O | 858 |